Conformers, computed (isolated molecules, atoms numbered as in the SMILES, hydrogens last, machine-learned potential, ±0.1 kcal/mol):

**N#CCCc1cccc([SiH3])c1**

conformer: shape | ΔE (kcal/mol)
- 1: C2-C3-C4-C5 65°; C3-C4-C5-C6 -89° | 0.00
- 2: C2-C3-C4-C5 -65°; C3-C4-C5-C6 -89° | 0.06
- 3: C2-C3-C4-C5 -180°; C3-C4-C5-C6 -89° | 0.09
- 4: C2-C3-C4-C5 180°; C3-C4-C5-C6 -89° | 0.10

**CP(C)c1ncnc(C(=O)N[C@H]2CCNC2)c1[Si](C)(C)C**

- 1: C1-P2-C4-N5 -59°; N7-C8-C9-O10 -156°; C8-C9-N11-C12 -173°; C9-N11-C12-C13 169°; C8-C17-Si18-C19 -98° | 0.00
- 2: C1-P2-C4-N5 -57°; N7-C8-C9-O10 -156°; C8-C9-N11-C12 -178°; C9-N11-C12-C13 163°; C8-C17-Si18-C19 27° | 0.23
- 3: C1-P2-C4-N5 -23°; N7-C8-C9-O10 -155°; C8-C9-N11-C12 -176°; C9-N11-C12-C13 -66°; C8-C17-Si18-C19 -101°; hydrogen bond N15-H···O10 2.28 Å | 0.32
- 4: C1-P2-C4-N5 -59°; N7-C8-C9-O10 -155°; C8-C9-N11-C12 -176°; C9-N11-C12-C13 70°; C8-C17-Si18-C19 28° | 1.07
- 5: C1-P2-C4-N5 -123°; N7-C8-C9-O10 165°; C8-C9-N11-C12 175°; C9-N11-C12-C13 72°; C8-C17-Si18-C19 -42° | 1.12